Computed interaction energies of Oc1ccccc1 (phenol) and O=C=O (carbon dioxide), O···C (gas phase, molecules kept rigid in the shapes that they have in contact, zero with the same shapes far apart, from a machine-learned potential, ±0.4 kJ/mol)

{"distance_angstrom": 2.37, "interaction_energy_kj_per_mol": -3}
{"distance_angstrom": 2.57, "interaction_energy_kj_per_mol": -12}
{"distance_angstrom": 2.77, "interaction_energy_kj_per_mol": -14}
{"distance_angstrom": 2.97, "interaction_energy_kj_per_mol": -13}
{"distance_angstrom": 3.17, "interaction_energy_kj_per_mol": -11}
{"distance_angstrom": 3.47, "interaction_energy_kj_per_mol": -8}
{"distance_angstrom": 3.77, "interaction_energy_kj_per_mol": -6}
{"distance_angstrom": 4.27, "interaction_energy_kj_per_mol": -3}
{"distance_angstrom": 4.77, "interaction_energy_kj_per_mol": -2}
{"distance_angstrom": 5.77, "interaction_energy_kj_per_mol": -1}
{"distance_angstrom": 6.77, "interaction_energy_kj_per_mol": 0}
{"distance_angstrom": 8.77, "interaction_energy_kj_per_mol": 0}